## Reaction enthalpies from bond strengths (computed, gas phase, 298.15 K, bond dissociation enthalpies in kcal/mol, from a machine-learned potential, ±0.5 kcal/mol)

CC(=O)C1CS1 + chlorine (ClCl) → hydrogen chloride (Cl) + CC(=O)C1(Cl)CS1
Broken: H-C in CC(=O)C1CS1 94.8, Cl-Cl in chlorine (ClCl) 57.8
Formed: H-Cl in hydrogen chloride (Cl) 103.0, C-Cl in CC(=O)C1(Cl)CS1 76.3
ΔH = 152.6 - 179.3 = -26.7 kcal/mol